**Conformers of N#C[C@@H]1CC[C@H](C#N)OC1, computed (isolated molecules, atoms numbered as in the SMILES, hydrogens last, from a machine-learned potential, ±0.1 kcal/mol)**

conformer: shape | energy above the lowest (kcal/mol)
1: C2 on C3 equatorial; C7 on C6 axial | 0.00
2: C2 on C3 axial; C7 on C6 equatorial | 1.92
3: differs in other angles | 4.95
4: differs in other angles | 7.28